Conformers (computed, isolated molecules, atoms numbered as in the SMILES, hydrogens last, ±0.4 kJ/mol)

CN(C)CCCCCBr

conformer,shape,relative energy (kJ/mol)
1,C1-N2-C4-C5 172°; N2-C4-C5-C6 -51°; C4-C5-C6-C7 -58°; C5-C6-C7-C8 -177°; C6-C7-C8-Br9 66°,0.00
2,C1-N2-C4-C5 66°; N2-C4-C5-C6 56°; C4-C5-C6-C7 177°; C5-C6-C7-C8 -180°; C6-C7-C8-Br9 180°,0.83
3,C1-N2-C4-C5 -66°; N2-C4-C5-C6 -56°; C4-C5-C6-C7 176°; C5-C6-C7-C8 57°; C6-C7-C8-Br9 60°,1.52
4,C1-N2-C4-C5 65°; N2-C4-C5-C6 49°; C4-C5-C6-C7 58°; C5-C6-C7-C8 173°; C6-C7-C8-Br9 66°,1.96
5,C1-N2-C4-C5 172°; N2-C4-C5-C6 -51°; C4-C5-C6-C7 -54°; C5-C6-C7-C8 -60°; C6-C7-C8-Br9 -178°,2.39

CN(C)CCCCCC(=O)O

conformer,shape,relative energy (kJ/mol)
1,C1-N2-C4-C5 -170°; N2-C4-C5-C6 41°; C4-C5-C6-C7 53°; C5-C6-C7-C8 -161°; C6-C7-C8-C9 70°; hydrogen bond O11-H···N2 1.85 Å,0.00
2,C1-N2-C4-C5 -172°; N2-C4-C5-C6 52°; C4-C5-C6-C7 55°; C5-C6-C7-C8 60°; C6-C7-C8-C9 176°,5.73
3,C1-N2-C4-C5 171°; N2-C4-C5-C6 -173°; C4-C5-C6-C7 -176°; C5-C6-C7-C8 -64°; C6-C7-C8-C9 -68°,6.76
4,C1-N2-C4-C5 170°; N2-C4-C5-C6 -174°; C4-C5-C6-C7 175°; C5-C6-C7-C8 64°; C6-C7-C8-C9 175°,7.75
5,C1-N2-C4-C5 -66°; N2-C4-C5-C6 -56°; C4-C5-C6-C7 -174°; C5-C6-C7-C8 -64°; C6-C7-C8-C9 -175°,8.71

CN(C)CCCCCC(N)=O

conformer,shape,relative energy (kJ/mol)
1,C1-N2-C4-C5 66°; N2-C4-C5-C6 45°; C4-C5-C6-C7 55°; C5-C6-C7-C8 -168°; C6-C7-C8-C9 70°; hydrogen bond N10-H···N2 2.11 Å,0.00
2,C1-N2-C4-C5 -62°; N2-C4-C5-C6 -54°; C4-C5-C6-C7 -62°; C5-C6-C7-C8 85°; C6-C7-C8-C9 64°; hydrogen bond N10-H···N2 2.05 Å,1.64
3,C1-N2-C4-C5 -172°; N2-C4-C5-C6 51°; C4-C5-C6-C7 58°; C5-C6-C7-C8 177°; C6-C7-C8-C9 -179°,13.90
4,C1-N2-C4-C5 -67°; N2-C4-C5-C6 -171°; C4-C5-C6-C7 -175°; C5-C6-C7-C8 -62°; C6-C7-C8-C9 -63°,14.82
5,C1-N2-C4-C5 171°; N2-C4-C5-C6 -173°; C4-C5-C6-C7 -179°; C5-C6-C7-C8 -179°; C6-C7-C8-C9 -180°,16.12

CN(C)CCCCCC=O

conformer,shape,relative energy (kJ/mol)
1,C1-N2-C4-C5 173°; N2-C4-C5-C6 -56°; C4-C5-C6-C7 -175°; C5-C6-C7-C8 -60°; C6-C7-C8-C9 -57°,0.00
2,C1-N2-C4-C5 65°; N2-C4-C5-C6 49°; C4-C5-C6-C7 58°; C5-C6-C7-C8 178°; C6-C7-C8-C9 64°,0.34
3,C1-N2-C4-C5 -171°; N2-C4-C5-C6 173°; C4-C5-C6-C7 180°; C5-C6-C7-C8 180°; C6-C7-C8-C9 73°,0.61
4,C1-N2-C4-C5 173°; N2-C4-C5-C6 -52°; C4-C5-C6-C7 -54°; C5-C6-C7-C8 -58°; C6-C7-C8-C9 -68°,2.02
5,C1-N2-C4-C5 172°; N2-C4-C5-C6 -50°; C4-C5-C6-C7 -57°; C5-C6-C7-C8 -175°; C6-C7-C8-C9 176°,2.03

CN(C)CCCCCCN

conformer,shape,relative energy (kJ/mol)
1,C1-N2-C4-C5 65°; N2-C4-C5-C6 52°; C4-C5-C6-C7 59°; C5-C6-C7-C8 175°; C6-C7-C8-C9 -179°,0.00
2,C1-N2-C4-C5 173°; N2-C4-C5-C6 -56°; C4-C5-C6-C7 -175°; C5-C6-C7-C8 176°; C6-C7-C8-C9 64°,0.84
3,C1-N2-C4-C5 -172°; N2-C4-C5-C6 51°; C4-C5-C6-C7 54°; C5-C6-C7-C8 61°; C6-C7-C8-C9 178°,0.97
4,C1-N2-C4-C5 172°; N2-C4-C5-C6 -57°; C4-C5-C6-C7 -174°; C5-C6-C7-C8 -66°; C6-C7-C8-C9 -176°,1.22
5,C1-N2-C4-C5 172°; N2-C4-C5-C6 -52°; C4-C5-C6-C7 -55°; C5-C6-C7-C8 -60°; C6-C7-C8-C9 -178°,1.51

CN(C)CCCCCCl

conformer,shape,relative energy (kJ/mol)
1,C1-N2-C4-C5 -172°; N2-C4-C5-C6 50°; C4-C5-C6-C7 58°; C5-C6-C7-C8 176°; C6-C7-C8-Cl9 -180°,0.00
2,C1-N2-C4-C5 -67°; N2-C4-C5-C6 -57°; C4-C5-C6-C7 -176°; C5-C6-C7-C8 -179°; C6-C7-C8-Cl9 -180°,0.58
3,C1-N2-C4-C5 -171°; N2-C4-C5-C6 58°; C4-C5-C6-C7 179°; C5-C6-C7-C8 179°; C6-C7-C8-Cl9 66°,0.72
4,C1-N2-C4-C5 -65°; N2-C4-C5-C6 -50°; C4-C5-C6-C7 -58°; C5-C6-C7-C8 -171°; C6-C7-C8-Cl9 -64°,1.79
5,C1-N2-C4-C5 -69°; N2-C4-C5-C6 -173°; C4-C5-C6-C7 180°; C5-C6-C7-C8 -178°; C6-C7-C8-Cl9 -65°,1.88